## Reaction thermochemistry (computed, gas phase, 298.15 K, from a machine-learned potential, ±2 kJ/mol)

reaction,type,ΔH (kJ/mol)
CN=C(Cl)Cc1cccs1 + C ⇌ CN=C(C)Cl + Cc1cccs1,exchange of groups with methane,5.5
CN=C(Cl)Cc1cccs1 + C ⇌ CCc1cccs1 + CN=CCl,exchange of groups with methane,33.5
CN=C(F)CCCl + ClCl ⇌ CN=C(F)C(Cl)CCl + Cl,chlorination of a saturated carbon,-109.3
CN=C(F)CCCl + O ⇌ CN=C(F)CCO + Cl,exchange of chlorine for hydroxyl,9.9
CN=C(N)CF + C ⇌ CCF + CN=CN,exchange of groups with methane,20.0
CN=C(N)CF + ClCl ⇌ NC(CF)=NCCl + Cl,chlorination of a saturated carbon,-131.6
CN=C(N)CO ⇌ CN=C(N)C=O + [H][H],loss of hydrogen from the alcohol,73.1
CN=C(N)CO + C ⇌ CN=C(C)N + CO,exchange of groups with methane,31.6
CN=C(N)COc1ccccc1 + ClCl ⇌ CN=C(N)COc1cccc(Cl)c1 + Cl,chlorination of the aromatic ring,-123.0
CN=C(N)COc1ccccc1 + ClCl ⇌ CN=C(N)C(Cl)Oc1ccccc1 + Cl,chlorination of a saturated carbon,-116.2
CN=C(O)CCO + [H][H] ⇌ CNC(O)CCO,hydrogenation of the C=N bond,-52.3
CN=C(O)CCO + C ⇌ CCCO + CN=CO,exchange of groups with methane,35.1
CN=C(S)CC1CO1 + C ⇌ CCC1CO1 + CN=CS,exchange of groups with methane,37.2
CN=C(S)CC1CO1 + O ⇌ CN=C(S)CC(O)CO,opening of the epoxide with water,-101.9
CN=C(S)CCC#N + C ⇌ C#N + CCCC(S)=NC,exchange of groups with methane,42.7
CN=C(S)CCC#N + [H][H] ⇌ CNC(S)CCC#N,hydrogenation of the C=N bond,-72.4
CN=C(S)CCN + C ⇌ CCN + CN=C(C)S,exchange of groups with methane,14.0
CN=C(S)CCN + C ⇌ CCC(S)=NC + CN,exchange of groups with methane,21.6
CN=C(S)Cc1ccncc1 + [H][H] ⇌ CNC(S)Cc1ccncc1,hydrogenation of the C=N bond,-69.8
CN=C(S)Cc1ccncc1 + ClCl ⇌ CN=C(S)Cc1ccncc1Cl + Cl,chlorination of the aromatic ring,-121.7
CN=C([SiH3])CO + [H][H] ⇌ CNC([SiH3])CO,hydrogenation of the C=N bond,-81.2
CN=C([SiH3])CO + C ⇌ CN=C(C)[SiH3] + CO,exchange of groups with methane,38.4
CN=C([SiH3])Cc1ccc(Cl)cc1 + ClCl ⇌ CN=C([SiH3])Cc1ccc(Cl)cc1Cl + Cl,chlorination of the aromatic ring,-120.0
CN=C([SiH3])Cc1ccc(Cl)cc1 + ClCl ⇌ [SiH3]C(Cc1ccc(Cl)cc1)=NCCl + Cl,chlorination of a saturated carbon,-120.3